## Conformers of O=C(NCC1CC1)NC[N+](=O)[O-], calculated (isolated molecules, atoms numbered as in the SMILES, hydrogens last, ±0.4 kJ/mol)

| conformer | shape | relative energy (kJ/mol) |
| --- | --- | --- |
| 1 | O1-C2-N3-C4 -7°; C2-N3-C4-C5 171°; N3-C4-C5-C6 150°; O1-C2-N8-C9 -12°; C2-N8-C9-N10 -75° | 0.0 |
| 2 | O1-C2-N3-C4 14°; C2-N3-C4-C5 94°; N3-C4-C5-C6 81°; O1-C2-N8-C9 -17°; C2-N8-C9-N10 -73° | 0.3 |
| 3 | O1-C2-N3-C4 0°; C2-N3-C4-C5 136°; N3-C4-C5-C6 82°; O1-C2-N8-C9 -15°; C2-N8-C9-N10 -76° | 0.7 |
| 4 | O1-C2-N3-C4 -9°; C2-N3-C4-C5 175°; N3-C4-C5-C6 81°; O1-C2-N8-C9 20°; C2-N8-C9-N10 77° | 1.0 |
| 5 | O1-C2-N3-C4 3°; C2-N3-C4-C5 -142°; N3-C4-C5-C6 150°; O1-C2-N8-C9 12°; C2-N8-C9-N10 75° | 3.3 |